**Calculated bonds broken and formed (isolated molecules, 298.15 K, bond dissociation enthalpies in kJ/mol, machine-learned potential, ±2 kJ/mol)**

COC(=O)N(S)C(=O)O + CCl (chloromethane) → CN(S)C(=O)O + COC(=O)Cl: ΔH 29.6 kJ/mol
  broken: N-C in COC(=O)N(S)C(=O)O 331.4, C-Cl in CCl (chloromethane) 349.7
  formed: N-C in CN(S)C(=O)O 291.8, C-Cl in COC(=O)Cl 359.7

CS(=O)(=O)NC(=O)O + BrBr (bromine) → Br (hydrogen bromide) + CS(=O)(=O)N(Br)C(=O)O: ΔH 83.1 kJ/mol
  broken: H-N in CS(=O)(=O)NC(=O)O 468.5, Br-Br in BrBr (bromine) 192.5
  formed: H-Br in Br (hydrogen bromide) 364.7, N-Br in CS(=O)(=O)N(Br)C(=O)O 213.2

N#CN([SiH3])C(=O)O + S (hydrogen sulfide) → O=C(O)N([SiH3])S + C#N (hydrogen cyanide): ΔH 48.2 kJ/mol
  broken: N-C in N#CN([SiH3])C(=O)O 496.8, S-H in S (hydrogen sulfide) 380.5
  formed: N-S in O=C(O)N([SiH3])S 300.8, C-H in C#N (hydrogen cyanide) 528.3

N#CNC(=O)O + Br (hydrogen bromide) → N#CN(Br)C(=O)O + [H][H] (hydrogen): ΔH 187.5 kJ/mol
  broken: N-H in N#CNC(=O)O 428.5, Br-H in Br (hydrogen bromide) 364.7
  formed: N-Br in N#CN(Br)C(=O)O 170.3, H-H in [H][H] (hydrogen) 435.4